Bond strengths, calculated (gas phase, 298.15 K, some bonds left out, ±0.03 eV)

COc1ccc(C2CC2C=CN)cc1

bond: radicals formed | bond dissociation enthalpy (eV)
- C-C: COc1cc[c]cc1 + NC=CC1[CH]C1 | 4.979
- C-H: COc1c[c]c(C2CC2C=CN)cc1 + [H] | 4.919
- C-H: COc1[c]cc(C2CC2C=CN)cc1 + [H] | 4.874
- C-C: COc1ccc(C2[CH]C2)cc1 + [CH]=CN | 4.866
- C-H: COc1ccc(C2CC2[C]=CN)cc1 + [H] | 4.826
- C-H: COc1ccc(C2[CH]C2C=CN)cc1 + [H] | 4.744
- C-H: COc1ccc(C2CC2C=[C]N)cc1 + [H] | 4.709
- C-N: [CH]=CC1CC1c1ccc(OC)cc1 + [NH2] | 4.484
- C-O: C[O] + NC=CC1CC1c1cc[c]cc1 | 4.482
- C-H: [CH2]Oc1ccc(C2CC2C=CN)cc1 + [H] | 4.276
- C-H: COc1ccc([C]2CC2C=CN)cc1 + [H] | 4.234
- C-H: COc1ccc(C2C[C]2C=CN)cc1 + [H] | 3.965
- N-H: COc1ccc(C2CC2C=C[NH])cc1 + [H] | 3.762
- C-O: [CH3] + NC=CC1CC1c1ccc([O])cc1 | 2.740

CP(C)C1CC1C=CC(C)(C)C

- C-C: CP(C)C1[CH]C1 + [CH]=CC(C)(C)C | 4.804
- C-H: CP(C)C1[CH]C1C=CC(C)(C)C + [H] | 4.754
- C-H: CP(C)C1CC1C=[C]C(C)(C)C + [H] | 4.734
- C-H: CP(C)C1CC1[C]=CC(C)(C)C + [H] | 4.653
- C-H: [CH2]C(C)(C)C=CC1CC1P(C)C + [H] | 4.480
- C-H: CP(C)[C]1CC1C=CC(C)(C)C + [H] | 4.359
- C-C: [CH]=CC1CC1P(C)C + C[C](C)C | 4.301
- C-H: [CH2]P(C)C1CC1C=CC(C)(C)C + [H] | 4.231
- C-H: CP(C)C1C[C]1C=CC(C)(C)C + [H] | 4.150
- C-P: C[P]C + CC(C)(C)C=CC1[CH]C1 | 3.645
- C-P: [CH3] + C[P]C1CC1C=CC(C)(C)C | 3.259
- C-C: C[C](C)C=CC1CC1P(C)C + [CH3] | 3.145

CP(C)C=CC1CC1OC(F)(F)F

- C-F: CP(C)C=CC1CC1O[C](F)F + [F] | 5.567
- C-C: [CH]=CP(C)C + FC(F)(F)OC1[CH]C1 | 4.788
- C-H: CP(C)C=CC1[CH]C1OC(F)(F)F + [H] | 4.742
- C-H: CP(C)C=[C]C1CC1OC(F)(F)F + [H] | 4.692
- C-O: CP(C)C=CC1[CH]C1 + [O]C(F)(F)F | 4.666
- C-H: CP(C)C=CC1C[C]1OC(F)(F)F + [H] | 4.625
- C-H: CP(C)[C]=CC1CC1OC(F)(F)F + [H] | 4.443
- C-H: [CH2]P(C)C=CC1CC1OC(F)(F)F + [H] | 4.270
- C-H: CP(C)C=C[C]1CC1OC(F)(F)F + [H] | 4.144
- C-P: C[P]C + [CH]=CC1CC1OC(F)(F)F | 3.750
- C-P: [CH3] + C[P]C=CC1CC1OC(F)(F)F | 3.029

CP(C)C=CC1CC1c1ccc(F)cc1

- C-F: CP(C)C=CC1CC1c1cc[c]cc1 + [F] | 5.489
- C-H: CP(C)C=CC1CC1c1c[c]c(F)cc1 + [H] | 4.986
- C-C: CP(C)C=CC1[CH]C1 + Fc1cc[c]cc1 | 4.954
- C-H: CP(C)C=CC1CC1c1[c]cc(F)cc1 + [H] | 4.911
- C-C: [CH]=CP(C)C + Fc1ccc(C2[CH]C2)cc1 | 4.754
- C-H: CP(C)C=CC1[CH]C1c1ccc(F)cc1 + [H] | 4.687
- C-H: CP(C)C=[C]C1CC1c1ccc(F)cc1 + [H] | 4.633
- C-H: CP(C)[C]=CC1CC1c1ccc(F)cc1 + [H] | 4.440
- C-H: [CH2]P(C)C=CC1CC1c1ccc(F)cc1 + [H] | 4.234
- C-H: CP(C)C=CC1C[C]1c1ccc(F)cc1 + [H] | 4.204
- C-H: CP(C)C=C[C]1CC1c1ccc(F)cc1 + [H] | 4.093
- C-P: C[P]C + [CH]=CC1CC1c1ccc(F)cc1 | 3.726
- C-P: [CH3] + C[P]C=CC1CC1c1ccc(F)cc1 | 3.031

CS(=O)C1CC1C=Cc1ccc(F)cc1

- C-F: CS(=O)C1CC1C=Cc1cc[c]cc1 + [F] | 5.497
- C-C: [CH]=CC1CC1S(C)=O + Fc1cc[c]cc1 | 5.082
- C-H: CS(=O)C1CC1C=Cc1c[c]c(F)cc1 + [H] | 5.033
- C-H: CS(=O)C1CC1C=Cc1[c]cc(F)cc1 + [H] | 4.809
- C-C: CS(=O)C1[CH]C1 + [CH]=Cc1ccc(F)cc1 | 4.801
- C-H: CS(=O)C1[CH]C1C=Cc1ccc(F)cc1 + [H] | 4.699
- C-H: CS(=O)C1CC1[C]=Cc1ccc(F)cc1 + [H] | 4.612
- C-H: CS(=O)[C]1CC1C=Cc1ccc(F)cc1 + [H] | 4.558
- C-H: CS(=O)C1CC1C=[C]c1ccc(F)cc1 + [H] | 4.505
- C-H: [CH2]S(=O)C1CC1C=Cc1ccc(F)cc1 + [H] | 4.448
- C-H: CS(=O)C1C[C]1C=Cc1ccc(F)cc1 + [H] | 3.927
- C-S: C[S]=O + Fc1ccc(C=CC2[CH]C2)cc1 | 2.787
- C-S: [CH3] + O=[S]C1CC1C=Cc1ccc(F)cc1 | 2.341